**Reaction enthalpies from bond strengths (computed, gas phase, 298.15 K, bond dissociation enthalpies in kcal/mol, ±0.5 kcal/mol)**

CC(=O)N1CCC(CO)CC1 + F (hydrogen fluoride) -> CF (fluoromethane) + O=CN1CCC(CO)CC1: ΔH 17.3 kcal/mol
  broken: C-C in CC(=O)N1CCC(CO)CC1 85.6, F-H in F (hydrogen fluoride) 136.3
  formed: C-F in CF (fluoromethane) 110.3, C-H in O=CN1CCC(CO)CC1 94.3